## Computed conformers of CC(=O)Nc1ccc2ccccc2n1 (isolated molecules, atoms numbered as in the SMILES, hydrogens last, machine-learned potential, ±0.4 kJ/mol)

| conformer | shape | relative energy (kJ/mol) |
| --- | --- | --- |
| 1 | C1-C2-N4-C5 178°; C2-N4-C5-C6 1° | 0.00 |
| 2 | C1-C2-N4-C5 0°; C2-N4-C5-C6 -180° | 11.95 |
| 3 | C1-C2-N4-C5 0°; C2-N4-C5-C6 0° | 20.47 |